**Computed molecules in contact (isolated molecules, best geometry found, against the relaxed molecules far apart, from a machine-learned potential, ±0.1 kcal/mol)**

pair                                       energy gained on contact (kcal/mol)
F/C=C/CCl with FC(F)F (fluoroform)         3.0
CS (methanethiol) with NO (hydroxylamine)  5.3
O=C/C=C/CO with CS (methanethiol)          3.9

14
F/C=C/CCl and FC(F)F, energy gained on contact 3.0 kcal/mol
F -0.306 2.545 -2.606
C 0.053 1.268 -2.446
C -0.038 0.660 -1.272
C 0.351 -0.763 -1.128
Cl 1.797 -0.932 -0.064
H 0.407 0.816 -3.362
H -0.397 1.196 -0.406
H 0.620 -1.210 -2.080
H -0.428 -1.352 -0.654
F -0.953 -1.291 3.645
C -0.351 -0.468 2.793
F -1.121 -0.362 1.705
F -0.265 0.733 3.356
H 0.631 -0.840 2.519

11
CS and NO, energy gained on contact 5.3 kcal/mol
C 1.449 0.155 0.983
S 1.674 0.374 -0.800
H 0.399 0.008 1.213
H 1.799 1.070 1.453
H 2.039 -0.680 1.346
H 1.087 -0.773 -1.161
N -1.688 -0.531 -0.469
O -1.588 0.861 -0.806
H -2.259 -0.536 0.369
H -2.277 -0.922 -1.197
H -0.636 0.974 -0.930

18
O=C/C=C/CO and CS, energy gained on contact 3.9 kcal/mol
O 1.351 -3.790 -3.410
C 0.683 -2.965 -2.827
C 1.184 -2.125 -1.734
C 0.374 -1.254 -1.124
C 0.772 -0.387 0.021
O 0.246 0.908 -0.202
H -0.374 -2.797 -3.100
H 2.222 -2.246 -1.452
H -0.656 -1.157 -1.455
H 1.861 -0.369 0.114
H 0.363 -0.814 0.945
H 0.354 1.411 0.615
C -1.847 2.397 2.200
S -0.115 2.419 2.732
H -2.436 3.102 2.778
H -2.208 1.390 2.393
H -1.930 2.601 1.138
H 0.157 3.676 2.367